## Electron affinities of radicals (calculated, gas phase, 298.15 K, from a machine-learned potential, ±0.4 kcal/mol)

radical,anion,electron affinity (kcal/mol)
O=C[C](O)CO,O=C[C-](O)CO,41.1
[O]C(C=O)CO,O=CC([O-])CO,68.3
[O]CC(O)C=O,O=CC(O)C[O-],66.1
CC(C)CS[CH]C=O,CC(C)CS[CH-]C=O,46.0
[C]#COC(F)(F)F,[C-]#COC(F)(F)F,78.5
CC1C[C]1C(=O)O,CC1C[C-]1C(=O)O,40.6
CC1CC1C([O])=O,CC1CC1C(=O)[O-],77.2